**Calculated bond lengths and angles (isolated molecules, atoms numbered as in the SMILES, hydrogens last)**

CC(=O)[C@H](O)[C@H](O)Cc1ccc(C#N)cc1

bond	length (Å)
C1-C2	1.499
C2=O3	1.214
C2-C4	1.520
C4-O5	1.404
C4-C6	1.535
C6-O7	1.414
C6-C8	1.534
C8-C9	1.503
C9:C10	1.399
C10:C11	1.385
C11:C12	1.397
C12-C13	1.434
C13#N14	1.158
C12:C15	1.395
C15:C16	1.389
C16:C9	1.394
C1-H17	1.091
C1-H18	1.089
C1-H19	1.086
C4-H20	1.097
O5-H21	0.968
C6-H22	1.092
O7-H23	0.963
C8-H24	1.090
C8-H25	1.090
C10-H26	1.083
C11-H27	1.080
C15-H28	1.080
C16-H29	1.081

angle	value (degrees)
C1-C2-O3	122.9
C1-C2-C4	118.6
O3-C2-C4	118.5
C2-C4-O5	110.0
C2-C4-C6	116.1
O5-C4-C6	108.3
C4-C6-O7	107.4
C4-C6-C8	114.2
O7-C6-C8	110.2
C6-C8-C9	113.6
C8-C9-C10	119.6
C8-C9-C16	121.7
C10-C9-C16	118.7
C9-C10-C11	121.1

CC(=O)[C@H](O)[C@H](O)Cc1ccc(F)cc1

bond	length (Å)
C1-C2	1.499
C2=O3	1.215
C2-C4	1.520
C4-O5	1.405
C4-C6	1.535
C6-O7	1.415
C6-C8	1.533
C8-C9	1.504
C9:C10	1.393
C10:C11	1.392
C11:C12	1.381
C12-F13	1.343
C12:C14	1.384
C14:C15	1.389
C15:C9	1.398
C1-H16	1.091
C1-H17	1.086
C1-H18	1.090
C4-H19	1.097
O5-H20	0.969
C6-H21	1.092
O7-H22	0.963
C8-H23	1.090
C8-H24	1.091
C10-H25	1.081
C11-H26	1.080
C14-H27	1.080
C15-H28	1.083

angle	value (degrees)
C1-C2-O3	122.8
C1-C2-C4	118.7
O3-C2-C4	118.4
C2-C4-O5	109.9
C2-C4-C6	116.1
O5-C4-C6	108.3
C4-C6-O7	107.3
C4-C6-C8	114.2
O7-C6-C8	110.4
C6-C8-C9	113.6
C8-C9-C10	121.7
C8-C9-C15	119.8
C10-C9-C15	118.4
C9-C10-C11	121.3

CC(=O)[C@H](O)[C@@H](O)Cc1ccc(F)cc1

bond	length (Å)
C1-C2	1.498
C2=O3	1.213
C2-C4	1.520
C4-O5	1.406
C4-C6	1.527
C6-O7	1.415
C6-C8	1.529
C8-C9	1.503
C9:C10	1.395
C10:C11	1.391
C11:C12	1.383
C12-F13	1.344
C12:C14	1.383
C14:C15	1.391
C15:C9	1.395
C1-H16	1.091
C1-H17	1.089
C1-H18	1.085
C4-H19	1.097
O5-H20	0.969
C6-H21	1.092
O7-H22	0.963
C8-H23	1.090
C8-H24	1.090
C10-H25	1.082
C11-H26	1.080
C14-H27	1.080
C15-H28	1.083

angle	value (degrees)
C1-C2-O3	122.9
C1-C2-C4	118.3
O3-C2-C4	118.8
C2-C4-O5	109.5
C2-C4-C6	111.3
O5-C4-C6	108.9
C4-C6-O7	109.5
C4-C6-C8	111.9
O7-C6-C8	111.1
C6-C8-C9	112.6
C8-C9-C10	120.8
C8-C9-C15	120.6
C10-C9-C15	118.6
C9-C10-C11	121.1